Enthalpies of isomers (computed, gas phase, 298.15 K)

C7H17NO2 (±0.5 kcal/mol):

{"isomer": "CC(C)(C)C[C@@](N)(O)CO", "relative_enthalpy_kcal_per_mol": 0.0}
{"isomer": "CC(C)CC(O)(O)N(C)C", "relative_enthalpy_kcal_per_mol": 5.2}
{"isomer": "CO[C@@](O)(CCN)C(C)C", "relative_enthalpy_kcal_per_mol": 7.8}
{"isomer": "CC[C@@H](O)[C@H](O)CN(C)C", "relative_enthalpy_kcal_per_mol": 14.7}

C8H4ClF2N (±0.5 kcal/mol):

{"isomer": "Fc1cc2cc(Cl)c(F)cc2[nH]1", "relative_enthalpy_kcal_per_mol": 0.0}
{"isomer": "N#Cc1cccc(Cl)c1C(F)F", "relative_enthalpy_kcal_per_mol": 1.9}

C7H13NO (±0.19 kcal/mol):

{"isomer": "C/C=C/N(C)CC(C)=O", "relative_enthalpy_kcal_per_mol": 0.0}
{"isomer": "C/C=C\\N(C)CC(C)=O", "relative_enthalpy_kcal_per_mol": 3.5}

C20H28O2S2 (±0.3 kcal/mol):

{"isomer": "CS(=O)(=O)[C@@H]1Cc2ccccc2[C@H]1CC[C@H]1CS[C@@H]2CCC[C@@H]2C1", "relative_enthalpy_kcal_per_mol": 0.0}
{"isomer": "CS(=O)(=O)[C@@H]1Cc2ccccc2[C@@H]1CC[C@H]1CS[C@H]2CCC[C@H]2C1", "relative_enthalpy_kcal_per_mol": 3.5}
{"isomer": "CS(=O)(=O)[C@@H]1Cc2ccccc2[C@@H]1CC[C@@H]1CS[C@@H]2CCC[C@@H]2C1", "relative_enthalpy_kcal_per_mol": 6.0}
{"isomer": "CS(=O)(=O)[C@@H]1Cc2ccccc2[C@@H]1CC[C@H]1CS[C@H]2CCC[C@@H]2C1", "relative_enthalpy_kcal_per_mol": 7.7}

C12H23FN2O2S (±0.3 kcal/mol):

{"isomer": "C[C@@H]1CCNC[C@@]1(F)[C@@H](CCC1CC1)S(N)(=O)=O", "relative_enthalpy_kcal_per_mol": 0.0}
{"isomer": "C[C@@H]1CCNC[C@@]1(F)[C@H](CCC1CC1)S(N)(=O)=O", "relative_enthalpy_kcal_per_mol": 1.4}
{"isomer": "C[C@@H]1CCNC[C@]1(F)[C@@H](CCC1CC1)S(N)(=O)=O", "relative_enthalpy_kcal_per_mol": 1.7}
{"isomer": "C[C@@H]1CCNC[C@]1(F)[C@H](CCC1CC1)S(N)(=O)=O", "relative_enthalpy_kcal_per_mol": 3.1}

C9H16O2S (±0.2 kcal/mol):

{"isomer": "CC(C)[C@@H]1C[C@H]1/C=C/S(C)(=O)=O", "relative_enthalpy_kcal_per_mol": 0.0}
{"isomer": "CC(C)[C@@H]1C[C@@H]1/C=C/S(C)(=O)=O", "relative_enthalpy_kcal_per_mol": 0.8}
{"isomer": "CC(C)[C@@H]1C[C@H]1/C=C\\S(C)(=O)=O", "relative_enthalpy_kcal_per_mol": 1.9}
{"isomer": "CC(C)[C@@H]1C[C@@H]1/C=C\\S(C)(=O)=O", "relative_enthalpy_kcal_per_mol": 3.4}

C13H18 (±0.6 kcal/mol):

{"isomer": "C[C@@H]1CCCC[C@H]1c1ccccc1", "relative_enthalpy_kcal_per_mol": 0.0}
{"isomer": "Cc1ccc(/C=C/C(C)(C)C)cc1", "relative_enthalpy_kcal_per_mol": 12.8}
{"isomer": "CC(C)(C)/C=C/Cc1ccccc1", "relative_enthalpy_kcal_per_mol": 17.2}
{"isomer": "C=CCc1cccc(CC(C)C)c1", "relative_enthalpy_kcal_per_mol": 18.3}
{"isomer": "C=CCC(C)(C)Cc1ccccc1", "relative_enthalpy_kcal_per_mol": 19.2}
{"isomer": "C=C[C@@H](C)CCCc1ccccc1", "relative_enthalpy_kcal_per_mol": 21.2}

C16H26O2S2 (±0.3 kcal/mol):

{"isomer": "O[C@@H]([C@@H]1CCCCS1)[C@H]1OC[C@@H]2CC[C@@H]3CCSC[C@]321", "relative_enthalpy_kcal_per_mol": 0.0}
{"isomer": "O[C@@H]([C@@H]1CCCCS1)[C@@H]1OC[C@@H]2CC[C@@H]3CCSC[C@@]321", "relative_enthalpy_kcal_per_mol": 11.4}